# Enthalpies of isomers of C7H8N4 (computed, isolated molecules, 298.15 K, machine-learned potential, ±2 kJ/mol)

isomer: relative enthalpy (kJ/mol)
- CN(C)c1ncc(C#N)cn1: 0
- CN(C)c1nccc(C#N)n1: 12
- CN(C)c1ccnc(C#N)n1: 21
- NCc1cccc2[nH]nnc12: 43
- c1nnc2c(n1)N[C@H]1CC[C@@H]21: 126
- C[C@H](N=[N+]=[N-])c1ccncc1: 141